Conformers, computed (isolated molecules, atoms numbered as in the SMILES, hydrogens last, ±0.4 kJ/mol)

C=C(C)[C@H]1C[C@@H]1/C=C\C#N

conformer	shape	relative energy (kJ/mol)
1	C1-C2-C4-C5 26°; C5-C6-C7-C8 149°	0.00
2	C1-C2-C4-C5 -94°; C5-C6-C7-C8 148°	1.67
3	C1-C2-C4-C5 22°; C5-C6-C7-C8 -32°	9.49
4	C1-C2-C4-C5 22°; C5-C6-C7-C8 23°	12.39

C=C(C)[C@H]1C[C@H]1/C=C/C1CCC1

conformer	shape	relative energy (kJ/mol)
1	C1-C2-C4-C5 27°; C5-C6-C7-C8 -146°; C7-C8-C9-C10 -128°	0.00
2	C1-C2-C4-C5 -115°; C5-C6-C7-C8 -146°; C7-C8-C9-C10 -127°	8.15
3	C1-C2-C4-C5 -113°; C5-C6-C7-C8 -147°; C7-C8-C9-C10 -9°	9.96

C=C(C)[C@H]1C[C@@H]1/C=C/C1CCC1

conformer	shape	relative energy (kJ/mol)
1	C1-C2-C4-C5 22°; C5-C6-C7-C8 148°; C7-C8-C9-C10 -131°	0.00
2	C1-C2-C4-C5 22°; C5-C6-C7-C8 -93°; C7-C8-C9-C10 129°	0.53
3	C1-C2-C4-C5 -92°; C5-C6-C7-C8 21°; C7-C8-C9-C10 128°	1.30
4	C1-C2-C4-C5 -93°; C5-C6-C7-C8 -96°; C7-C8-C9-C10 -129°	1.90
5	C1-C2-C4-C5 21°; C5-C6-C7-C8 18°; C7-C8-C9-C10 130°	4.16

C=C(C)[C@H]1C[C@@H]1/C=C\C1CCC1

conformer	shape	relative energy (kJ/mol)
1	C1-C2-C4-C5 -94°; C5-C6-C7-C8 -124°; C7-C8-C9-C10 -136°	0.00
2	C1-C2-C4-C5 -93°; C5-C6-C7-C8 145°; C7-C8-C9-C10 -168°	0.76
3	C1-C2-C4-C5 21°; C5-C6-C7-C8 148°; C7-C8-C9-C10 75°	1.19
4	C1-C2-C4-C5 21°; C5-C6-C7-C8 50°; C7-C8-C9-C10 -123°	2.02
5	C1-C2-C4-C5 -18°; C5-C6-C7-C8 -140°; C7-C8-C9-C10 -52°	5.37